Calculated conformers (gas phase, atoms numbered as in the SMILES, hydrogens last, machine-learned potential, ±0.004 eV):

C[S@@](=O)[C@H]1CC[C@H](C(C)(C)C)C1:

conformer  shape                                relative energy (eV)
1          C1-S2-C4-C5 173°; C6-C7-C8-C9 -58°   0.000
2          C1-S2-C4-C5 71°; C6-C7-C8-C9 180°    0.002
3          C1-S2-C4-C5 83°; C6-C7-C8-C9 176°    0.042
4          C1-S2-C4-C5 169°; C6-C7-C8-C9 65°    0.057
5          C1-S2-C4-C5 -64°; C6-C7-C8-C9 -180°  0.076

C[S@@](=O)[C@@H]1CC[C@@H](C(F)(F)F)C1:

conformer  shape                                 relative energy (eV)
1          C1-S2-C4-C5 -64°; C6-C7-C8-F9 178°    0.000
2          C1-S2-C4-C5 -68°; C6-C7-C8-F9 -62°    0.024
3          C1-S2-C4-C5 -74°; C6-C7-C8-F9 -60°    0.045
4          C1-S2-C4-C5 -162°; C6-C7-C8-F9 57°    0.049
5          C1-S2-C4-C5 -172°; C6-C7-C8-F9 -179°  0.054

C[S@@](=O)[C@H]1CC[C@@H](C(F)(F)F)C1:

conformer  shape                               relative energy (eV)
1          C1-S2-C4-C5 180°; C6-C7-C8-F9 -63°  0.000
2          C1-S2-C4-C5 67°; C6-C7-C8-F9 175°   0.050
3          C1-S2-C4-C5 72°; C6-C7-C8-F9 59°    0.050
4          C1-S2-C4-C5 -54°; C6-C7-C8-F9 180°  0.061

C[S@@](=O)[C@@H]1CC[C@@H]([C@H]2CO2)C1:

conformer  shape                                 relative energy (eV)
1          C1-S2-C4-C5 -63°; C6-C7-C8-C9 -21°    0.000
2          C1-S2-C4-C5 -63°; C6-C7-C8-C9 -147°   0.013
3          C1-S2-C4-C5 -64°; C6-C7-C8-C9 -40°    0.027
4          C1-S2-C4-C5 -173°; C6-C7-C8-C9 -20°   0.055
5          C1-S2-C4-C5 -173°; C6-C7-C8-C9 -143°  0.069